Geometry (calculated, isolated molecules, Å, at the energy minimum)

20
C10H8BrN
C -2.1694 0.0361 0.9285
H 3.5546 1.6202 -0.6450
H 2.8572 1.5394 -2.2566
C -0.0151 -0.6920 0.0384
H -1.1300 2.5057 0.3813
H 3.4395 0.0572 -1.4759
C 0.7591 1.8881 -0.4023
H 1.1208 2.8877 -0.5991
Br -2.1592 -4.0850 1.1006
H 0.2885 -2.8226 -0.0026
H -2.8483 0.8388 1.1848
C -0.4012 -2.0348 0.2600
C -1.6326 -2.2967 0.7973
N 1.2193 -0.4687 -0.5012
H -3.4968 -1.5184 1.5605
C 2.9437 1.0081 -1.3086
C -2.5349 -1.2681 1.1393
C -0.4767 1.6784 0.1368
C 1.5886 0.7745 -0.7123
C -0.9070 0.3522 0.3760

Structure: Cc1ccc2ccc(Br)cc2n1

18
C6H10O2
H 0.6989 1.3804 -2.5238
C 0.6800 -0.9848 0.8902
O -0.1270 0.5940 2.5319
H -0.9907 1.1821 0.0486
H 1.5932 -0.1920 -0.8711
H -2.0018 -0.0126 -1.9058
H 0.0479 -1.7418 0.4240
H -0.8836 2.2227 -2.2103
C 0.9529 0.1686 -0.0630
C -0.9261 0.0292 -1.8344
C 0.0160 -0.5427 2.1644
H 1.6034 -1.4904 1.1799
H -0.4111 -0.8417 -2.2151
C -0.3076 0.7354 -0.6604
C -0.2564 1.3658 -2.0195
H 1.5026 0.9503 0.4629
O -0.4032 -1.5962 2.8982
H -0.7874 -1.2264 3.7031

Structure: O=C(O)CCC1CC1